## Computed tautomers (isolated molecules, 298.15 K, ±1.4 kJ/mol)

| tautomer A | tautomer B | ΔH (A to B) (kJ/mol) | ΔG (A to B) (kJ/mol) | B at equilibrium (%) |
| --- | --- | --- | --- | --- |
| O=CCOC=CO | O=CCOCC=O | -15.1 | -15.2 | >99 |
| OC=COC=CO | O=CCOCC=O | -45.1 | -41.7 | >99 |
| C=Cc1csc(=S)[nH]1 | C=Cc1csc(S)n1 | 11.1 | 9.4 | 2 |
| FC(F)N=c1cn[nH]s1 | FC(F)Nc1cnns1 | -40.2 | -41.7 | >99 |
| C#CCC=C(O)F | C#CCCC(=O)F | -102.7 | -100.6 | >99 |